**Computed reaction energies (gas phase, 298.15 K, ±3 kJ/mol)**

reaction                                               ΔH (kJ/mol)  Gibbs energy of reaction (kJ/mol)
CC#CCC(=O)N(C)CC=O + C#N ⇌ CC#CCC(=O)N(C)CC(O)C#N      -72          -21
CC#CCC(=O)N(C)CC=O + CN ⇌ CC#CCC(=O)N(C)CC=NC + O      -21          -17
CC#CCC(=O)N(C)CC=O + O ⇌ CC#CCC(=O)O + CNCC=O          28           21
CC#CCC(=O)N(C)CC=O + OO ⇌ CC#CCC(=O)N(C)CC(=O)O + O    -370         -362
CC#CCC(=O)N(C)CC=O + C ⇌ CC#CCC(=O)N(C)C + CC=O        14           1
CC#CCC(=O)N(C)CC=O + NO ⇌ CC#CCC(=O)N(C)CC=NO + O      -54          -49
CC#CCC(=O)N(C)CC=O + CO ⇌ CC#CCC(=O)N(C)CC(O)OC        -60          -5
CC#CCC(=O)N(C)CC=O + ClCl ⇌ CN(CC=O)C(=O)CC#CCCl + Cl  -103         -97